## Reaction energies (computed, gas phase, 298.15 K, machine-learned potential, ±2 kJ/mol)

reaction: type; ΔH (kJ/mol); Gibbs energy of reaction (kJ/mol)
- COc1cnc[nH]1 + ClCl (chlorine) = COc1cnc(Cl)[nH]1 + Cl (hydrogen chloride): chlorination of the aromatic ring; -115.0; -113.4
- COc1cnc[nH]1 + ClCl (chlorine) = COc1[nH]cnc1Cl + Cl (hydrogen chloride): chlorination of the aromatic ring; -106.5; -105.2